Calculated geometry (isolated molecules, Å, at the energy minimum)

CC(=S)CCO, C4H8OS

14
CC(=S)CCO
C -0.21 0.83 -0.33
H -0.54 -0.84 1.81
C 1.31 0.86 -0.10
O 2.04 0.42 -1.21
H -2.17 -0.48 1.24
H 1.61 1.89 0.09
H 1.59 -0.35 -1.58
H -0.70 1.41 0.46
H 1.55 0.27 0.80
S -0.59 -1.57 -1.59
C -1.26 -1.05 1.01
C -0.71 -0.58 -0.30
H -0.42 1.29 -1.29
H -1.49 -2.11 1.00

Rotational constants (GHz): 3.820, 2.191, 1.574

CC(=S)C[N+](=O)[O-], C3H5NO2S

12
CC(=S)C[N+](=O)[O-]
S -1.29 2.15 -0.62
C -0.12 0.39 1.06
H -0.90 -0.15 1.58
H 0.68 -0.50 -1.55
H -0.86 -0.05 -2.32
C -0.39 -0.34 -1.38
O 0.88 -1.71 1.22
H -0.80 -1.28 -1.03
C -0.58 0.72 -0.35
H 0.17 1.29 1.59
N 1.07 -0.52 1.03
O 2.15 -0.00 0.77

Rotational constants (GHz): 4.753, 1.262, 1.170

CC(=S)C[Si](C)(C)C, C6H14SSi

22
CC(=S)C[Si](C)(C)C
H -2.19 -1.31 -0.29
H 1.77 -2.66 0.61
C 0.03 -0.16 1.84
H 0.87 0.47 2.12
H -1.18 -2.28 -1.34
H 1.92 -2.16 -1.08
C 0.33 0.62 -1.14
H 0.08 2.46 0.83
C -0.75 1.62 -0.96
H 0.33 3.42 -0.62
C -1.26 -1.88 -0.33
H -0.03 -0.99 2.54
H 1.31 1.08 -1.02
H 0.26 0.16 -2.13
H -1.34 -2.72 0.36
Si 0.20 -0.81 0.10
C 1.79 -1.79 -0.06
H 2.65 -1.18 0.20
H -0.88 0.43 1.95
H -1.28 3.40 0.14
C -0.40 2.80 -0.09
S -2.24 1.46 -1.62

Rotational constants (GHz): 2.043, 0.889, 0.785